Deprotonation enthalpies, computed (gas phase, 298.15 K, ±0.02 eV)

**C=C(C)CC(C#N)=NO**

ion formed	atom	deprotonation enthalpy (eV)
C=C(C)CC(C#N)=N[O-]	O	14.602

**COC(=O)c1cc(C)nc(N)c1**

ion formed	atom	deprotonation enthalpy (eV)
COC(=O)c1cc(C)nc([NH-])c1	N	15.515

**O=Cc1cccc(S(=O)(=O)NC[N+](=O)[O-])c1**

ion formed	atom	deprotonation enthalpy (eV)
O=Cc1cccc(S(=O)(=O)[N-]C[N+](=O)[O-])c1	N	14.012
O=Cc1cccc(S(=O)(=O)N[CH-][N+](=O)[O-])c1	C	14.457

**CC(=O)OCCC=O**

ion formed	atom	deprotonation enthalpy (eV)
CC(=O)OC[CH-]C=O	C	15.339
[CH2-]C(=O)OCCC=O	C	15.829

**CSCC(=O)CCl**

ion formed	atom	deprotonation enthalpy (eV)
CS[CH-]C(=O)CCl	C	15.090
CSCC(=O)[CH-]Cl	C	15.261

**CP(C)C[Si](C)(C)c1cnc2ccc3c(CO)nsc3c2c1**

ion formed	atom	deprotonation enthalpy (eV)
CP(C)C[Si](C)(C)c1cnc2ccc3c(C[O-])nsc3c2c1	O	15.626

**O=CCC(=O)Nc1cccc(C(F)(F)F)c1**

ion formed	atom	deprotonation enthalpy (eV)
O=C[CH-]C(=O)Nc1cccc(C(F)(F)F)c1	C	14.067
O=CCC(=O)[N-]c1cccc(C(F)(F)F)c1	N	14.503

**O=CCNC(=O)NCBr**

ion formed	atom	deprotonation enthalpy (eV)
O=C[CH-]NC(=O)NCBr	C	14.661
O=CC[N-]C(=O)NCBr	N	14.800

**NCCc1ccc([N+](=O)[O-])cc1**

ion formed	atom	deprotonation enthalpy (eV)
[NH-]CCc1ccc([N+](=O)[O-])cc1	N	16.522

**C=CCC(C#N)CCC**

ion formed	atom	deprotonation enthalpy (eV)
C=CC[C-](C#N)CCC	C	16.134